Geometry (computed, gas phase, Å, at the energy minimum)

18
C5H9NO2S
N 0.2121 -0.1878 -1.0110
H 0.0579 -2.2425 0.4985
C 0.4860 -1.4261 1.0738
C 0.1154 0.3152 3.1690
H 1.3011 -1.7813 1.6998
O -0.7258 1.3367 -2.4315
C -0.0784 1.0094 -1.3269
C -1.0485 0.2452 -3.3014
H -0.5922 0.8079 3.8315
O 1.9154 0.3752 0.4474
S -0.8490 -0.7792 2.1119
H -1.6813 -0.4696 -2.7822
H 0.1588 1.8803 -0.7221
C 0.9665 -0.3260 0.1679
H -0.1394 -0.2530 -3.6278
H -1.5694 0.6898 -4.1407
H 0.6446 1.0617 2.5820
H 0.8259 -0.2561 3.7620
SMILES: CO/C=N/C(=O)CSC